**Computed electron affinities of radicals (gas phase, 298.15 K, ±0.5 kcal/mol)**

{"radical": "[O]CC1CCCCC1O", "anion": "[O-]CC1CCCCC1O", "electron_affinity_kcal_per_mol": 60.7}
{"radical": "[O]C1CCCCC1CO", "anion": "[O-]C1CCCCC1CO", "electron_affinity_kcal_per_mol": 61.0}